# Deprotonation enthalpies (computed, isolated molecules, 298.15 K, ±0.02 eV)

## CCC(=O)NCC(C)(C)C

| ion formed | atom | deprotonation enthalpy (eV) |
| --- | --- | --- |
| CCC(=O)[N-]CC(C)(C)C | N | 15.549 |
| C[CH-]C(=O)NCC(C)(C)C | C | 16.328 |

## CSC1CNCNC1

| ion formed | atom | deprotonation enthalpy (eV) |
| --- | --- | --- |
| CSC1C[N-]CNC1 | N | 16.504 |

## C#CC(CF)CCCc1ccccc1

| ion formed | atom | deprotonation enthalpy (eV) |
| --- | --- | --- |
| [C-]#CC(CF)CCCc1ccccc1 | C | 16.034 |

## CN(C)c1nc(S(C)(=O)=O)co1

| ion formed | atom | deprotonation enthalpy (eV) |
| --- | --- | --- |
| [CH2-]S(=O)(=O)c1coc(N(C)C)n1 | C | 15.827 |

## N#CCOCC(N)=O

| ion formed | atom | deprotonation enthalpy (eV) |
| --- | --- | --- |
| N#CCOCC([NH-])=O | N | 15.101 |
| N#C[CH-]OCC(N)=O | C | 15.672 |
| N#CCO[CH-]C(N)=O | C | 15.798 |

## C=CC(S)OC=CO

| ion formed | atom | deprotonation enthalpy (eV) |
| --- | --- | --- |
| C=CC([S-])OC=CO | S | 14.533 |